**Proton affinities, calculated (isolated molecules, 298.15 K, from a machine-learned potential, ±2 kJ/mol)**

**C#Cc1cnccc1C(=O)OC**

ion formed              atom  proton affinity (kJ/mol)
C#Cc1c[nH+]ccc1C(=O)OC  N     916.8
C#Cc1cnccc1C(=[OH+])OC  O     854.9
C#Cc1cnccc1C(=O)[OH+]C  O     770.8

**O=COCC1CCC1**

ion formed       atom  proton affinity (kJ/mol)
[OH+]=COCC1CCC1  O     808.9
O=C[OH+]CC1CCC1  O     733.2

**C#Cc1cccc(C(=O)O)n1**

ion formed               atom  proton affinity (kJ/mol)
C#Cc1cccc(C(=O)O)[nH+]1  N     915.8
C#Cc1cccc(C(O)=[OH+])n1  O     844.3

**NCc1csnn1**

ion formed      atom  proton affinity (kJ/mol)
NCc1csn[nH+]1   N     906.6
[NH3+]Cc1csnn1  N     906.2
NCc1cs[nH+]n1   N     867.1

**C=CC=NC(=O)CC=O**

ion formed           atom  proton affinity (kJ/mol)
C=CC=[NH+]C(=O)CC=O  N     919.2
C=CC=NC(=[OH+])CC=O  O     877.7

**Nc1cnc(Cl)nc1**

ion formed          atom  proton affinity (kJ/mol)
Nc1cnc(Cl)[nH+]c1   N     895.2
[NH3+]c1cnc(Cl)nc1  N     808.5

**Nc1ccc(-c2ccccc2)s1**

ion formed                atom  proton affinity (kJ/mol)
[NH3+]c1ccc(-c2ccccc2)s1  N     872.7

**N#CC1CCN([N+](=O)[O-])C1**

ion formed                    atom  proton affinity (kJ/mol)
N#CC1CC[NH+]([N+](=O)[O-])C1  N     795.5
[NH+]#CC1CCN([N+](=O)[O-])C1  N     781.0